Vibrations (computed, isolated molecules, harmonic)

N#CC1=CCC[C@H]1Oc1ccccc1, C12H11NO:

Harmonic vibrations (cm^-1): 34, 58, 90, 102, 142, 178, 231, 264, 332, 373, 420, 459, 516, 541, 545, 575, 621, 654, 703, 715, 764, 799, 832, 840, 878, 900, 909, 958, 971, 979, 998, 1013, 1020, 1046, 1067, 1088, 1104, 1167, 1171, 1193, 1200, 1254, 1271, 1292, 1316, 1328, 1342, 1360, 1364, 1392, 1478, 1492, 1497, 1532, 1637, 1652, 1674, 2279, 3050, 3057, 3070, 3097, 3131, 3185, 3192, 3206, 3212, 3213, 3217
Zero-point energy: 126.1 kcal/mol
Entropy at 298.15 K (vibrations below 60 cm^-1 counted as 60): 452.4 J/(mol K)
Rotational constants (GHz): 1.373, 0.406, 0.352

N#CC1=CCC[C@H]1[N+](=O)[O-], C6H6N2O2:

Harmonic vibrations (cm^-1): 20, 80, 128, 163, 230, 278, 369, 406, 516, 547, 569, 644, 752, 770, 824, 873, 908, 929, 958, 990, 1052, 1076, 1162, 1193, 1256, 1282, 1308, 1328, 1343, 1361, 1400, 1477, 1493, 1619, 1668, 2280, 3062, 3082, 3107, 3142, 3150, 3218
Zero-point energy: 74.4 kcal/mol
Entropy at 298.15 K (vibrations below 60 cm^-1 counted as 60): 389.8 J/(mol K)
Rotational constants (GHz): 1.649, 1.439, 0.917

N#C[C@H]1C=CCC1, C6H7N:

Harmonic vibrations (cm^-1): 100, 163, 235, 385, 512, 538, 577, 738, 772, 860, 872, 937, 959, 987, 1036, 1053, 1084, 1133, 1182, 1233, 1285, 1312, 1326, 1349, 1391, 1492, 1508, 1663, 2291, 3032, 3038, 3076, 3095, 3135, 3203, 3227
Zero-point energy: 72.6 kcal/mol
Entropy at 298.15 K (vibrations below 60 cm^-1 counted as 60): 329.9 J/(mol K)
Rotational constants (GHz): 6.681, 1.926, 1.613

N#C[C@H]1CCC=C1Br, C6H6BrN:

Harmonic vibrations (cm^-1): 68, 113, 198, 237, 248, 342, 399, 507, 604, 686, 795, 839, 850, 909, 935, 993, 1039, 1065, 1088, 1187, 1226, 1252, 1287, 1327, 1353, 1355, 1489, 1506, 1667, 2290, 3044, 3076, 3087, 3099, 3140, 3223
Zero-point energy: 66.5 kcal/mol
Entropy at 298.15 K (vibrations below 60 cm^-1 counted as 60): 372.8 J/(mol K)
Rotational constants (GHz): 2.117, 1.025, 0.761

N#C[C@H]1CCC=C1C=O, C7H7NO:

Harmonic vibrations (cm^-1): 70, 114, 136, 194, 235, 289, 396, 460, 524, 587, 678, 727, 808, 847, 882, 936, 947, 990, 1017, 1055, 1071, 1166, 1188, 1251, 1264, 1314, 1325, 1354, 1383, 1408, 1484, 1502, 1672, 1743, 2290, 2952, 3040, 3075, 3098, 3103, 3140, 3199
Zero-point energy: 78.5 kcal/mol
Entropy at 298.15 K (vibrations below 60 cm^-1 counted as 60): 375.2 J/(mol K)
Rotational constants (GHz): 2.084, 1.658, 1.083

N#C[C@H]1CCC=C1CN, C7H10N2:

Harmonic vibrations (cm^-1): 61, 97, 132, 163, 246, 253, 294, 368, 476, 484, 604, 660, 690, 803, 837, 860, 881, 933, 935, 969, 1006, 1057, 1065, 1073, 1165, 1176, 1195, 1254, 1260, 1294, 1318, 1331, 1359, 1375, 1424, 1489, 1506, 1507, 1658, 1711, 2282, 3007, 3038, 3063, 3071, 3092, 3095, 3133, 3192, 3509, 3598
Zero-point energy: 101.6 kcal/mol
Entropy at 298.15 K (vibrations below 60 cm^-1 counted as 60): 389.2 J/(mol K)
Rotational constants (GHz): 1.968, 1.511, 1.042